Conformers, calculated (isolated molecules, atoms numbered as in the SMILES, hydrogens last, machine-learned potential, ±0.1 kcal/mol)

CN[C@@H]1CC[C@@]1(O)[C@@H](N[C@H]1CC[C@H]2CCC[C@H]2N1)N(C)C

conformer  shape                                                                                                                                                                                         energy above the lowest (kcal/mol)
1          C1-N2-C3-C4 -163°; C5-C6-O7-H31 -73°; C5-C6-C8-N9 167°; C6-C8-N9-C10 176°; C8-N9-C10-C11 65°; N9 on C10 axial; C14 on C13 equatorial; C16 on C17 axial; hydrogen bond O7-H···N2 2.04 Å        0.00
2          C1-N2-C3-C4 -75°; C5-C6-O7-H31 -58°; C5-C6-C8-N9 59°; C6-C8-N9-C10 -158°; C8-N9-C10-C11 88°; N9 on C10 axial; C14 on C13 equatorial; C16 on C17 axial                                         2.21
3          C1-N2-C3-C4 -174°; C5-C6-O7-H31 -156°; C5-C6-C8-N9 -176°; C6-C8-N9-C10 -160°; C8-N9-C10-C11 164°; hydrogen bond N18-H···N19 2.19 Å                                                            2.40
4          C1-N2-C3-C4 -92°; C5-C6-O7-H31 -103°; C5-C6-C8-N9 62°; C6-C8-N9-C10 -95°; C8-N9-C10-C11 -172°; N9 on C10 equatorial; C14 on C13 axial; C16 on C17 equatorial; hydrogen bond O7-H···N2 2.01 Å  3.54
5          C1-N2-C3-C4 178°; C5-C6-O7-H31 67°; C5-C6-C8-N9 -93°; C6-C8-N9-C10 65°; C8-N9-C10-C11 137°; hydrogen bond O7-H···N18 1.88 Å                                                                   3.55

CN[C@@H]1CC[C@@]1(O)[C@H](N[C@H]1CC[C@@H]2CCC[C@@H]2N1)N(C)C

conformer  shape                                                                                                                                                                                         energy above the lowest (kcal/mol)
1          C1-N2-C3-C4 -167°; C5-C6-O7-H31 -107°; C5-C6-C8-N9 43°; C6-C8-N9-C10 158°; C8-N9-C10-C11 165°; N9 on C10 equatorial; C14 on C13 equatorial; C16 on C17 axial; hydrogen bond O7-H···N2 1.96 Å  0.00
2          C1-N2-C3-C4 -76°; C5-C6-O7-H31 -52°; C5-C6-C8-N9 -90°; C6-C8-N9-C10 121°; C8-N9-C10-C11 167°; N9 on C10 equatorial; C14 on C13 equatorial; C16 on C17 axial                                   0.42
3          C1-N2-C3-C4 -164°; C5-C6-O7-H31 -67°; C5-C6-C8-N9 -86°; C6-C8-N9-C10 81°; C8-N9-C10-C11 61°; N9 on C10 equatorial; C14 on C13 equatorial; C16 on C17 axial; hydrogen bond O7-H···N2 2.11 Å    1.21
4          C1-N2-C3-C4 -69°; C5-C6-O7-H31 177°; C5-C6-C8-N9 -74°; C6-C8-N9-C10 154°; C8-N9-C10-C11 169°; N9 on C10 equatorial; C14 on C13 equatorial; C16 on C17 axial                                   2.09
5          C1-N2-C3-C4 -65°; C5-C6-O7-H31 63°; C5-C6-C8-N9 42°; C6-C8-N9-C10 165°; C8-N9-C10-C11 169°; N9 on C10 equatorial; C14 on C13 equatorial; C16 on C17 axial                                     3.39

CN[C@@H]1CC[C@@]1(O)[C@H](N[C@H]1CC[C@H]2CCC[C@@H]2N1)N(C)C

conformer  shape                                                                                                                                                                                                                       energy above the lowest (kcal/mol)
1          C1-N2-C3-C4 -61°; C5-C6-O7-H31 -111°; C5-C6-C8-N9 -83°; C6-C8-N9-C10 88°; C8-N9-C10-C11 83°; N9 on C10 axial; C14 on C13 equatorial; C16 on C17 equatorial; hydrogen bond O7-H···N2 2.03 Å; hydrogen bond N9-H···O7 2.25 Å  0.00
2          C1-N2-C3-C4 -68°; C5-C6-O7-H31 -173°; C5-C6-C8-N9 151°; C6-C8-N9-C10 86°; C8-N9-C10-C11 157°; hydrogen bond O7-H···N18 1.84 Å; hydrogen bond N18-H···N2 2.16 Å                                                              5.31
3          C1-N2-C3-C4 -61°; C5-C6-O7-H31 101°; C5-C6-C8-N9 51°; C6-C8-N9-C10 106°; C8-N9-C10-C11 69°; hydrogen bond O7-H···N19 2.13 Å                                                                                                 6.43
4          C1-N2-C3-C4 -94°; C5-C6-O7-H31 -94°; C5-C6-C8-N9 -95°; C6-C8-N9-C10 92°; C8-N9-C10-C11 69°; hydrogen bond O7-H···N2 2.02 Å; hydrogen bond N9-H···O7 2.11 Å                                                                  9.03

CN[C@@H]1CC[C@]1(O)[C@@H](N[C@@H]1CC[C@H]2CCC[C@@H]2N1)N(C)C

conformer  shape                                                                                                                                                                                                energy above the lowest (kcal/mol)
1          C1-N2-C3-C4 -68°; C5-C6-O7-H31 155°; C5-C6-C8-N9 -39°; C6-C8-N9-C10 -160°; C8-N9-C10-C11 -146°; N9 on C10 equatorial; C14 on C13 equatorial; C16 on C17 equatorial                                   0.00
2          C1-N2-C3-C4 -67°; C5-C6-O7-H31 62°; C5-C6-C8-N9 -37°; C6-C8-N9-C10 -158°; C8-N9-C10-C11 -145°; N9 on C10 equatorial; C14 on C13 equatorial; C16 on C17 equatorial                                    0.17
3          C1-N2-C3-C4 -78°; C5-C6-O7-H31 -83°; C5-C6-C8-N9 61°; C6-C8-N9-C10 -178°; C8-N9-C10-C11 172°; N9 on C10 equatorial; C14 on C13 equatorial; C16 on C17 equatorial                                     1.79
4          C1-N2-C3-C4 -171°; C5-C6-O7-H31 -121°; C5-C6-C8-N9 -20°; C6-C8-N9-C10 -127°; C8-N9-C10-C11 65°; N9 on C10 equatorial; C14 on C13 equatorial; C16 on C17 equatorial; hydrogen bond O7-H···N19 1.81 Å  2.62
5          C1-N2-C3-C4 -78°; C5-C6-O7-H31 156°; C5-C6-C8-N9 58°; C6-C8-N9-C10 173°; C8-N9-C10-C11 177°; N9 on C10 equatorial; C14 on C13 equatorial; C16 on C17 equatorial                                      5.20

CN[C@@H]1CC[C@H]1CN(C(=O)OC)C1CCCC1

conformer  shape                                                                                       energy above the lowest (kcal/mol)
1          C1-N2-C3-C4 -71°; C5-C6-C7-N8 64°; C6-C7-N8-C9 86°; C7-N8-C9-O10 -9°; N8-C9-O11-C12 178°    0.00
2          C1-N2-C3-C4 -65°; C5-C6-C7-N8 178°; C6-C7-N8-C9 76°; C7-N8-C9-O10 -4°; N8-C9-O11-C12 178°   0.40
3          C1-N2-C3-C4 -72°; C5-C6-C7-N8 -73°; C6-C7-N8-C9 95°; C7-N8-C9-O10 -6°; N8-C9-O11-C12 178°   1.38
4          C1-N2-C3-C4 -76°; C5-C6-C7-N8 56°; C6-C7-N8-C9 -97°; C7-N8-C9-O10 5°; N8-C9-O11-C12 -179°   1.53
5          C1-N2-C3-C4 178°; C5-C6-C7-N8 -69°; C6-C7-N8-C9 104°; C7-N8-C9-O10 7°; N8-C9-O11-C12 -178°  1.76

CN[C@@H]1CC[C@H]1Oc1ccc2cnc(B(O)O)c([N+](=O)[O-])c2c1

conformer  shape                                                                                                                                                                energy above the lowest (kcal/mol)
1          C1-N2-C3-C4 -72°; C5-C6-O7-C8 -75°; C6-O7-C8-C9 -179°; N13-C14-B15-O16 -178°; C14-B15-O16-H37 180°; hydrogen bond O17-H···N13 2.19 Å                                 0.00
2          C1-N2-C3-C4 172°; C5-C6-O7-C8 -75°; C6-O7-C8-C9 -178°; N13-C14-B15-O16 11°; C14-B15-O16-H37 -4°; hydrogen bond O16-H···N13 2.09 Å; hydrogen bond O17-H···O21 1.91 Å  1.00
3          C1-N2-C3-C4 60°; C5-C6-O7-C8 -179°; C6-O7-C8-C9 175°; N13-C14-B15-O16 12°; C14-B15-O16-H37 -4°; hydrogen bond O16-H···N13 2.09 Å; hydrogen bond O17-H···O21 1.92 Å   1.01
4          C1-N2-C3-C4 -180°; C5-C6-O7-C8 -76°; C6-O7-C8-C9 0°; N13-C14-B15-O16 179°; C14-B15-O16-H37 180°; hydrogen bond O17-H···N13 2.18 Å                                    2.12
5          C1-N2-C3-C4 -65°; C5-C6-O7-C8 -179°; C6-O7-C8-C9 -180°; N13-C14-B15-O16 97°; C14-B15-O16-H37 -178°                                                                   5.79